Bond dissociation enthalpies (calculated, gas phase, 298.15 K, some bonds left out, from a machine-learned potential, ±0.5 kcal/mol)

NC(=O)C(O)C=CC=O

bond: radicals formed, bond dissociation enthalpy (kcal/mol)
C-N: amino radical ([NH2]) + O=[C]C(O)C=CC=O, 104.0
C-C: N[C]=O + O=CC=C[CH]O, 58.9
C-O: NC(=O)[CH]C=CC=O + hydroxyl radical ([OH]), 79.9
C-C: NC(=O)[CH]O + [CH]=CC=O, 89.5
C-C: [CH]=CC(O)C(N)=O + formyl radical ([CH]=O), 98.4
N-H: [NH]C(=O)C(O)C=CC=O + hydrogen atom ([H]), 115.5
C-H: NC(=O)[C](O)C=CC=O + hydrogen atom ([H]), 67.5
O-H: NC(=O)C([O])C=CC=O + hydrogen atom ([H]), 108.0
C-H: NC(=O)C(O)[C]=CC=O + hydrogen atom ([H]), 109.5
C-H: NC(=O)C(O)C=[C]C=O + hydrogen atom ([H]), 108.9
C-H: NC(=O)C(O)C=C[C]=O + hydrogen atom ([H]), 91.7

NCC(O)C=CC=O

C-N: amino radical ([NH2]) + [CH2]C(O)C=CC=O, 89.5
C-C: [CH2]N + O=CC=C[CH]O, 54.9
C-O: NC[CH]C=CC=O + hydroxyl radical ([OH]), 82.2
C-C: NC[CH]O + [CH]=CC=O, 98.2
C-C: [CH]=CC(O)CN + formyl radical ([CH]=O), 98.3
N-H: [NH]CC(O)C=CC=O + hydrogen atom ([H]), 100.8
C-H: N[CH]C(O)C=CC=O + hydrogen atom ([H]), 93.9
O-H: NCC([O])C=CC=O + hydrogen atom ([H]), 108.8
C-H: NCC(O)[C]=CC=O + hydrogen atom ([H]), 109.6
C-H: NCC(O)C=[C]C=O + hydrogen atom ([H]), 110.3
C-H: NCC(O)C=C[C]=O + hydrogen atom ([H]), 90.2

O=C(C=CCO)CF

C-C: O=[C]CF + [CH]=CCO, 97.7
C-C: [CH]=CC(=O)CF + [CH2]O, 99.3
C-O: [CH2]C=CC(=O)CF + hydroxyl radical ([OH]), 75.5
C-C: O=[C]C=CCO + [CH2]F, 82.6
C-F: [CH2]C(=O)C=CCO + fluorine atom ([F]), 104.0
C-H: O=C([C]=CCO)CF + hydrogen atom ([H]), 109.2
C-H: O=C(C=[C]CO)CF + hydrogen atom ([H]), 106.9
C-H: O=C(C=C[CH]O)CF + hydrogen atom ([H]), 75.1
O-H: [O]CC=CC(=O)CF + hydrogen atom ([H]), 105.7
C-H: O=C([CH]F)C=CCO + hydrogen atom ([H]), 90.4

O=C(F)C=CCO

C-F: O=[C]C=CCO + fluorine atom ([F]), 121.0
C-C: O=[C]F + [CH]=CCO, 108.9
C-C: [CH]=CC(=O)F + [CH2]O, 99.9
C-O: [CH2]C=CC(=O)F + hydroxyl radical ([OH]), 77.1
C-H: O=C(F)[C]=CCO + hydrogen atom ([H]), 113.8
C-H: O=C(F)C=[C]CO + hydrogen atom ([H]), 109.0
C-H: O=C(F)C=C[CH]O + hydrogen atom ([H]), 70.8
O-H: [O]CC=CC(=O)F + hydrogen atom ([H]), 106.0